Geometry, computed (gas phase, Å, at the energy minimum)

N[C@@H]1OC[C@](B(O)O)(S(N)(=O)=O)S1, C3H9BN2O5S2:

Rotational constants (GHz): 0.881, 0.631, 0.502

22
N[C@@H]1OC[C@](B(O)O)(S(N)(=O)=O)S1
S -0.177 -1.276 -0.996
H 2.009 -0.886 0.662
O -0.306 -0.798 2.907
O -2.173 -1.295 1.569
H -2.095 -0.582 -1.910
N 1.060 2.578 -1.622
H -2.453 -1.306 0.644
H -0.882 -1.130 3.600
C 1.410 0.015 0.783
O 1.903 0.974 -0.124
B -0.911 -0.831 1.695
H 1.224 2.846 0.411
H 1.477 0.360 1.816
H 1.936 3.057 -1.781
O 0.462 -0.645 -2.106
C -0.072 -0.232 0.463
O 0.176 -2.607 -0.613
S -0.688 1.418 0.078
H 0.971 1.820 -2.288
H -2.059 -2.226 -1.623
N -1.828 -1.309 -1.258
C 1.015 2.054 -0.308

CC(=O)c1nncc2ccnc(N[C@@]34CCNC[C@H]3CC4)c12, C16H19N5O:

Rotational constants (GHz): 0.464, 0.239, 0.188

41
CC(=O)c1nncc2ccnc(N[C@@]34CCNC[C@H]3CC4)c12
H 3.064 -3.245 3.270
C 1.361 -1.179 1.171
H -1.158 -2.133 -1.768
H -1.037 3.007 -2.603
H 4.267 1.897 1.148
H 3.240 2.990 0.165
C -1.477 0.915 -2.169
C 1.578 -2.274 2.029
H -0.043 2.322 -1.332
H -2.876 3.008 -1.240
C 3.251 2.165 0.870
C -2.646 0.424 -0.028
H -2.641 -1.365 -2.385
N 3.822 -1.527 2.509
H 0.728 -4.044 2.949
H -3.079 2.320 0.939
C -1.044 2.308 -1.766
O 2.157 1.012 -0.895
H -3.612 0.392 -0.538
N -2.005 2.802 -0.766
C -0.860 -0.227 -3.005
C 0.557 -3.207 2.288
H 2.734 2.444 1.789
H -1.108 -0.260 -4.063
C -1.622 -1.190 -2.041
C 0.044 -1.094 0.559
C -2.281 1.878 0.344
H 0.502 0.371 -0.731
H -1.391 1.854 0.975
H -2.507 1.012 -2.529
N 3.599 -0.429 1.750
N -0.277 -0.103 -0.299
H -1.488 -3.655 1.875
C 2.567 0.986 0.251
C 2.463 -0.267 1.095
C -1.572 -0.054 -0.984
C -0.655 -2.989 1.692
H 0.218 -0.313 -2.886
C 2.853 -2.392 2.637
N -0.911 -1.972 0.849
H -2.714 -0.188 0.871

C=C[C@@H](OC/C=C/Cc1ccccc1)C(C)(C)C, C17H24O:

Rotational constants (GHz): 0.595, 0.273, 0.233

42
C=C[C@@H](OC/C=C/Cc1ccccc1)C(C)(C)C
H 1.733 -2.049 -2.018
C -0.630 -0.737 -1.316
H -2.084 1.386 -1.850
C -2.293 1.133 0.257
C 2.728 2.594 2.540
C 1.408 2.999 2.352
H -0.553 -2.228 0.952
C -0.910 -2.778 0.078
H -0.259 -0.244 -0.409
H -1.995 -2.699 0.044
H 1.636 -1.772 -0.278
C 0.712 0.704 2.291
C 2.026 0.295 2.481
H 4.063 0.926 2.747
C -0.023 -0.049 -2.503
H -0.641 -3.827 0.208
H -1.709 1.988 2.677
H 1.273 1.222 -1.435
H 1.504 -3.414 -0.920
H -0.918 2.623 -0.233
H -0.074 -0.034 2.186
C -1.437 2.106 0.570
C 3.040 1.242 2.603
C -1.042 2.479 1.967
O -2.052 -0.636 -1.369
H 3.509 3.335 2.637
H -2.794 0.577 1.044
C -2.542 0.683 -1.148
H -0.569 -4.076 -2.276
C 1.240 -2.371 -1.101
C 0.388 2.060 2.226
C -0.795 -3.017 -2.402
H -1.133 3.556 2.117
C 0.905 0.902 -2.403
H 1.171 4.054 2.304
C -0.277 -2.231 -1.200
H -1.873 -2.903 -2.504
H 2.260 -0.759 2.532
H -0.391 -0.352 -3.477
H 1.330 1.373 -3.278
H -0.323 -2.686 -3.328
H -3.608 0.625 -1.361

C=C[C@@H](OC/C=C\Cc1ccccc1)C(C)(C)C, C17H24O:

Rotational constants (GHz): 0.599, 0.292, 0.250

42
C=C[C@@H](OC/C=C\Cc1ccccc1)C(C)(C)C
H 1.154 2.466 -0.127
H 2.078 3.240 1.164
H -2.561 -0.054 0.994
C -0.755 -2.659 -2.542
H 2.386 0.292 0.342
C 1.146 1.383 1.753
C 0.298 -0.515 -2.341
H 0.478 -4.255 -3.264
H -0.484 -0.686 3.117
H 2.012 2.324 3.490
H 0.246 2.261 3.519
C 1.144 1.711 3.244
H 1.196 0.806 3.852
H 2.493 -2.830 -3.496
C -0.838 -1.308 -2.197
H -3.239 1.515 1.428
H -0.060 0.412 0.280
C -2.135 -0.772 -1.628
C 1.566 -2.407 -3.138
H 2.364 -0.429 -2.911
C -0.258 -0.730 2.058
H 0.078 -1.972 0.385
C -2.213 0.723 -1.589
H -0.247 -2.838 1.987
C -0.114 0.591 1.361
C 0.434 -3.207 -3.005
H 2.422 -0.368 1.977
H -2.149 1.218 -2.553
C 2.381 0.556 1.402
C -2.407 1.025 0.923
C 1.492 -1.060 -2.808
H 0.255 0.535 -2.083
H -2.959 -1.159 -2.232
H 3.283 1.132 1.612
H 0.310 3.302 1.181
H -1.632 -3.287 -2.439
C -0.142 -1.909 1.445
O -1.247 1.406 1.653
C 1.169 2.679 0.945
C -2.332 1.490 -0.501
H -2.266 -1.188 -0.628
H -2.348 2.566 -0.631

C#CCCO/C=C/[N+](=O)[O-], C6H7NO3:

Rotational constants (GHz): 4.005, 0.461, 0.416

17
C#CCCO/C=C/[N+](=O)[O-]
C 1.028 -0.138 1.496
H -0.989 -0.947 1.468
H 0.731 1.935 -1.741
C -0.629 0.815 -2.884
H -0.806 0.758 -0.172
H -2.356 0.659 -4.343
O 0.970 -1.092 4.006
C -0.061 -0.757 1.972
O 1.174 0.374 0.275
C -1.552 0.729 -3.653
H 1.902 -0.013 2.117
C 0.462 0.894 -1.918
H -0.182 -0.804 -0.746
O -1.058 -1.807 3.710
H 1.345 0.389 -2.309
C 0.058 0.252 -0.606
N -0.037 -1.249 3.327

C#CCCO/C=C\[N+](=O)[O-], C6H7NO3:

Rotational constants (GHz): 2.629, 0.693, 0.617

17
C#CCCO/C=C\[N+](=O)[O-]
C 0.737 2.463 1.150
C 0.637 1.346 1.590
C -0.673 -0.072 -2.106
O -0.118 -1.060 -0.013
H 1.200 -0.163 2.932
H 1.117 0.184 -1.091
N -2.001 -0.596 -2.239
C 0.860 -1.058 1.025
O -2.597 -0.292 -3.270
H 0.812 3.454 0.776
C 0.144 -0.293 -1.067
H 0.830 -2.055 1.455
H -0.371 0.545 -2.931
C 0.524 -0.023 2.088
H 1.851 -0.880 0.605
H -0.490 -0.203 2.444
O -2.461 -1.296 -1.346